Bond dissociation enthalpy by substituent (computed, isolated molecules, 298.15 K, from a machine-learned potential, ±0.5 kcal/mol)

substituent	molecule	product	bond dissociation enthalpy (kcal/mol)
methylsulfinyl	C#CCCC(O)(O)S(C)=O	C#CCC[C](O)S(C)=O + [OH]	96.7
acetamido	C#CCCC(O)(O)NC(C)=O	C#CCC[C](O)NC(C)=O + [OH]	98.3
bromo	C#CCCC(O)(O)Br	C#CCC[C](O)Br + [OH]	98.7
H	C#CCCC(O)O	C#CCC[CH]O + [OH]	99.5
cyanomethyl	C#CCCC(O)(O)CC#N	C#CCC[C](O)CC#N + [OH]	99.6
ethyl	C#CCCC(O)(O)CC	C#CCC[C](O)CC + [OH]	100.0
2-hydroxyethyl	C#CCCC(O)(O)CCO	C#CCC[C](O)CCO + [OH]	100.5